Calculated positions (bohr), displacements from the relaxed shape (bohr), forces (hartree/bohr, ±0.00018) and work on the way back, half of force times distance (hartree), distorted molecules. Atoms in the order of the SMILES, hydrogens last

C=C[C@H](Cl)O/C=C/O:

C1: at (4.207, -3.560, -1.342); moved by (0.077, 0.074, -0.099); force (-0.2183, -0.0892, -0.0342); work (0.0100)
C2: at (1.469, -3.462, -0.815); moved by (-0.173, -0.006, 0.120); force (0.1383, -0.0523, -0.0854); work (0.0169)
C3: at (0.518, -1.646, 0.775); moved by (0.036, -0.161, 0.086); force (-0.0496, 0.0709, 0.0223); work (0.0056)
Cl4: at (-0.759, -3.043, 3.330); moved by (0.153, -0.032, -0.118); force (-0.0295, -0.0371, 0.0585); work (0.0051)
O5: at (-1.548, -0.305, -0.392); moved by (-0.186, -0.080, 0.288); force (0.1005, -0.2180, -0.1234); work (0.0184)
C6: at (-2.413, 1.653, 0.180); moved by (-0.080, -0.229, -0.343); force (-0.0857, 0.1917, 0.1550); work (0.0451)
C7: at (-2.316, 3.965, -0.881); moved by (-0.056, -0.140, -0.234); force (-0.0933, -0.0571, 0.2035); work (0.0172)
O8: at (-3.332, 5.930, 0.462); moved by (-0.048, -0.360, 0.220); force (-0.0008, 0.0492, -0.0192); work (0.0109)
H9: at (5.251, -2.434, -0.526); moved by (-0.158, -0.093, -0.215); force (0.1063, 0.1178, 0.0818); work (0.0227)
H10: at (4.974, -5.133, -2.197); moved by (0.026, -0.053, 0.231); force (0.0116, -0.0273, -0.0246); work (0.0020)
H11: at (0.206, -4.761, -1.792); moved by (-0.130, -0.026, 0.057); force (0.0020, 0.0030, 0.0078); work (-0.0001)
H12: at (1.739, -0.371, 1.702); moved by (-0.129, -0.192, 0.230); force (0.0254, 0.0218, -0.0103); work (0.0049)
H13: at (-3.136, 1.518, 2.346); moved by (0.067, -0.043, -0.003); force (0.0017, 0.0182, -0.0395); work (0.0003)
H14: at (-1.569, 4.039, -2.444); moved by (-0.184, -0.291, 0.029); force (0.0715, 0.0404, -0.1660); work (0.0149)
H15: at (-4.371, 5.965, 2.007); moved by (-0.296, -0.011, 0.161); force (0.0199, -0.0319, -0.0263); work (0.0049)

Sum of the work: 0.1789 hartree. Energy above the relaxed shape: 0.1707 hartree

O[C@H](S)/C=C/[SiH3]:

O1: at (2.716, 3.295, -0.011); moved by (0.000, 0.000, 0.000); force (-0.0323, 0.0608, 0.0012); work (0.0000)
C2: at (2.610, 0.944, -0.830); moved by (-0.484, 0.222, -0.317); force (0.1548, -0.0763, 0.0538); work (0.0545)
S3: at (3.993, 0.118, -3.790); moved by (0.000, 0.000, 0.000); force (-0.0223, 0.0108, -0.0042); work (0.0000)
C4: at (0.774, -0.743, 0.165); moved by (0.000, 0.000, 0.000); force (-0.0486, 0.0048, -0.0091); work (0.0000)
C5: at (-1.411, 0.298, 0.892); moved by (0.000, 0.000, 0.000); force (-0.0157, -0.0070, 0.0129); work (0.0000)
Si6: at (-4.223, -1.639, 1.659); moved by (0.000, 0.000, 0.000); force (0.0006, 0.0015, 0.0047); work (0.0000)
H7: at (4.070, 4.210, -0.798); moved by (0.000, 0.000, 0.000); force (-0.0016, -0.0041, -0.0024); work (0.0000)
H8: at (4.709, -0.019, 0.548); moved by (0.000, 0.000, 0.000); force (-0.0411, 0.0083, -0.0300); work (0.0000)
H9: at (1.739, 0.727, -4.763); moved by (0.000, 0.000, 0.000); force (0.0018, -0.0024, -0.0206); work (0.0000)
H10: at (0.984, -2.774, -0.008); moved by (0.000, 0.000, 0.000); force (0.0062, 0.0046, -0.0028); work (0.0000)
H11: at (-1.478, 2.343, 1.022); moved by (0.000, 0.000, 0.000); force (-0.0015, -0.0002, -0.0030); work (0.0000)
H12: at (-3.571, -4.330, 1.313); moved by (0.000, 0.000, 0.000); force (0.0003, -0.0001, -0.0002); work (0.0000)
H13: at (-5.037, -1.214, 4.295); moved by (0.000, 0.000, 0.000); force (-0.0012, -0.0008, 0.0001); work (0.0000)
H14: at (-6.363, -0.988, -0.010); moved by (0.000, 0.000, 0.000); force (0.0005, 0.0002, -0.0004); work (0.0000)

Sum of the work: 0.0545 hartree. Energy above the relaxed shape: 0.0695 hartree

C=C[C@H](C=O)/C=C\Br:

C1: at (3.776, 2.466, -0.152); moved by (0.177, 0.224, -0.299); force (-0.2182, 0.1268, 0.3256); work (0.0538)
C2: at (1.147, 1.812, 1.097); moved by (-0.105, 0.071, 0.201); force (0.1242, -0.0339, -0.1839); work (0.0262)
C3: at (-0.887, 0.294, -0.362); moved by (-0.268, 0.044, 0.297); force (0.1153, 0.0099, -0.0802); work (0.0271)
C4: at (-2.891, 2.238, -1.518); moved by (-0.209, 0.182, -0.018); force (-0.1158, -0.1146, 0.1210); work (-0.0006)
O5: at (-5.269, 1.875, -0.560); moved by (-0.412, -0.070, 0.274); force (0.1267, 0.0419, -0.0693); work (0.0371)
C6: at (-1.225, -2.183, 0.868); moved by (0.446, -0.239, 0.085); force (-0.2601, 0.4023, 0.0168); work (0.1054)
C7: at (-0.646, -4.228, 1.105); moved by (-0.005, 0.002, 0.201); force (0.0585, -0.3651, 0.0427); work (-0.0038)
Br8: at (2.080, -5.032, -0.858); moved by (-0.291, 0.084, -0.080); force (0.0461, -0.0311, -0.0202); work (0.0072)
H9: at (4.345, 1.630, -1.433); moved by (0.037, 0.072, 0.211); force (0.1019, -0.1422, -0.2291); work (0.0274)
H10: at (4.779, 3.595, 1.302); moved by (-0.096, 0.270, -0.016); force (0.0050, -0.0085, -0.0256); work (0.0012)
H11: at (0.594, 2.642, 2.589); moved by (0.017, 0.230, -0.121); force (-0.0319, 0.0631, 0.1141); work (-0.0001)
H12: at (0.575, -0.288, -2.168); moved by (0.222, 0.114, 0.193); force (-0.0447, 0.0169, 0.0320); work (0.0009)
H13: at (-2.121, 3.485, -2.861); moved by (-0.099, -0.089, -0.093); force (-0.0026, 0.0244, -0.0173); work (0.0002)
H14: at (-3.508, -1.604, 1.837); moved by (-0.098, 0.030, 0.022); force (0.0583, -0.0254, -0.0139); work (0.0034)
H15: at (-1.900, -5.882, 1.906); moved by (-0.465, -0.110, -0.064); force (0.0373, 0.0357, -0.0126); work (0.0102)

Sum of the work: 0.2956 hartree. Energy above the relaxed shape: 0.3043 hartree